Bond strengths (calculated, gas phase, 298.15 K, ±0.5 kcal/mol)

**CSc1cnc(C(=O)O)cn1**

| bond | radicals formed | bond dissociation enthalpy (kcal/mol) |
| --- | --- | --- |
| C-S | methyl radical ([CH3]) + O=C(O)c1cnc([S])cn1 | 75.9 |
| C-S | C[S] + O=C(O)c1cn[c]cn1 | 86.2 |
| C-C | CSc1cn[c]cn1 + O=[C]O | 102.9 |
| C-O | CSc1cnc([C]=O)cn1 + hydroxyl radical ([OH]) | 111.5 |
| C-H | [CH2]Sc1cnc(C(=O)O)cn1 + hydrogen atom ([H]) | 95.3 |
| C-H | CSc1[c]nc(C(=O)O)cn1 + hydrogen atom ([H]) | 108.7 |
| O-H | CSc1cnc(C([O])=O)cn1 + hydrogen atom ([H]) | 112.1 |
| C-H | CSc1cnc(C(=O)O)[c]n1 + hydrogen atom ([H]) | 110.3 |

**CSc1cnc(C(C)(C)C)cn1**

| bond | radicals formed | bond dissociation enthalpy (kcal/mol) |
| --- | --- | --- |
| C-S | methyl radical ([CH3]) + CC(C)(C)c1cnc([S])cn1 | 72.8 |
| C-S | C[S] + CC(C)(C)c1cn[c]cn1 | 84.4 |
| C-C | CSc1cn[c]cn1 + tert-butyl radical (C[C](C)C) | 97.8 |
| C-C | CSc1cnc([C](C)C)cn1 + methyl radical ([CH3]) | 75.1 |
| C-H | [CH2]Sc1cnc(C(C)(C)C)cn1 + hydrogen atom ([H]) | 94.7 |
| C-H | CSc1[c]nc(C(C)(C)C)cn1 + hydrogen atom ([H]) | 106.2 |
| C-H | [CH2]C(C)(C)c1cnc(SC)cn1 + hydrogen atom ([H]) | 102.4 |
| C-H | CSc1cnc(C(C)(C)C)[c]n1 + hydrogen atom ([H]) | 106.6 |

**CSc1cnc(C(C)C)cn1**

| bond | radicals formed | bond dissociation enthalpy (kcal/mol) |
| --- | --- | --- |
| C-S | methyl radical ([CH3]) + CC(C)c1cnc([S])cn1 | 72.7 |
| C-S | C[S] + CC(C)c1cn[c]cn1 | 84.4 |
| C-C | CSc1cn[c]cn1 + isopropyl radical (C[CH]C) | 99.7 |
| C-C | C[CH]c1cnc(SC)cn1 + methyl radical ([CH3]) | 76.0 |
| C-H | [CH2]Sc1cnc(C(C)C)cn1 + hydrogen atom ([H]) | 94.7 |
| C-H | CSc1[c]nc(C(C)C)cn1 + hydrogen atom ([H]) | 106.5 |
| C-H | CSc1cnc([C](C)C)cn1 + hydrogen atom ([H]) | 85.6 |
| C-H | [CH2]C(C)c1cnc(SC)cn1 + hydrogen atom ([H]) | 102.4 |
| C-H | CSc1cnc(C(C)C)[c]n1 + hydrogen atom ([H]) | 107.6 |

**CSc1cnc(C(N)=O)cn1**

| bond | radicals formed | bond dissociation enthalpy (kcal/mol) |
| --- | --- | --- |
| C-S | methyl radical ([CH3]) + NC(=O)c1cnc([S])cn1 | 74.8 |
| C-S | C[S] + NC(=O)c1cn[c]cn1 | 85.5 |
| C-C | CSc1cn[c]cn1 + N[C]=O | 100.9 |
| C-N | CSc1cnc([C]=O)cn1 + amino radical ([NH2]) | 104.3 |
| C-H | [CH2]Sc1cnc(C(N)=O)cn1 + hydrogen atom ([H]) | 95.1 |
| C-H | CSc1[c]nc(C(N)=O)cn1 + hydrogen atom ([H]) | 107.7 |
| N-H | CSc1cnc(C([NH])=O)cn1 + hydrogen atom ([H]) | 116.4 |
| C-H | CSc1cnc(C(N)=O)[c]n1 + hydrogen atom ([H]) | 110.2 |

**CSc1cnc(C)cn1**

| bond | radicals formed | bond dissociation enthalpy (kcal/mol) |
| --- | --- | --- |
| C-S | methyl radical ([CH3]) + Cc1cnc([S])cn1 | 72.7 |
| C-S | C[S] + Cc1cn[c]cn1 | 84.3 |
| C-C | CSc1cn[c]cn1 + methyl radical ([CH3]) | 101.6 |
| C-H | [CH2]Sc1cnc(C)cn1 + hydrogen atom ([H]) | 94.7 |
| C-H | CSc1[c]nc(C)cn1 + hydrogen atom ([H]) | 106.6 |
| C-H | [CH2]c1cnc(SC)cn1 + hydrogen atom ([H]) | 89.6 |
| C-H | CSc1cnc(C)[c]n1 + hydrogen atom ([H]) | 107.4 |

**CSc1cnc(CN)cn1**

| bond | radicals formed | bond dissociation enthalpy (kcal/mol) |
| --- | --- | --- |
| C-S | methyl radical ([CH3]) + NCc1cnc([S])cn1 | 73.2 |
| C-S | C[S] + NCc1cn[c]cn1 | 84.5 |
| C-C | CSc1cn[c]cn1 + [CH2]N | 93.8 |
| C-N | [CH2]c1cnc(SC)cn1 + amino radical ([NH2]) | 73.4 |
| C-H | [CH2]Sc1cnc(CN)cn1 + hydrogen atom ([H]) | 94.8 |
| C-H | CSc1[c]nc(CN)cn1 + hydrogen atom ([H]) | 106.8 |
| C-H | CSc1cnc([CH]N)cn1 + hydrogen atom ([H]) | 76.1 |
| N-H | CSc1cnc(C[NH])cn1 + hydrogen atom ([H]) | 100.1 |
| C-H | CSc1cnc(CN)[c]n1 + hydrogen atom ([H]) | 107.7 |